## Proton affinities of CCc1cccc(NC(C)=O)n1, calculated (gas phase, 298.15 K, ±2 kJ/mol)

ion formed               atom  proton affinity (kJ/mol)
CCc1cccc(NC(C)=O)[nH+]1  N     977